Conformers (computed, isolated molecules, atoms numbered as in the SMILES, hydrogens last, machine-learned potential, ±0.1 kcal/mol):

FC(F)(F)Oc1nnc(CCO/C=C/[C@@H]2C[C@H]3CC[C@H]3CN2)s1

conformer: shape | energy above the lowest (kcal/mol)
1: F1-C2-O5-C6 -179°; C2-O5-C6-N7 -5°; N8-C9-C10-C11 -83°; C9-C10-C11-O12 -61°; C10-C11-O12-C13 99° | 0.00
2: F1-C2-O5-C6 56°; C2-O5-C6-N7 14°; N8-C9-C10-C11 119°; C9-C10-C11-O12 -76°; C10-C11-O12-C13 87°; C14 on C15 axial; C18 on C17 axial; C19 on C20 axial | 0.17
3: F1-C2-O5-C6 63°; C2-O5-C6-N7 -5°; N8-C9-C10-C11 131°; C9-C10-C11-O12 -60°; C10-C11-O12-C13 179° | 0.57
4: F1-C2-O5-C6 -179°; C2-O5-C6-N7 -2°; N8-C9-C10-C11 -131°; C9-C10-C11-O12 58°; C10-C11-O12-C13 -180° | 0.93
5: F1-C2-O5-C6 -69°; C2-O5-C6-N7 -127°; N8-C9-C10-C11 93°; C9-C10-C11-O12 50°; C10-C11-O12-C13 72° | 1.02

O=C(N[C@@H]1N[C@@H]2CCCC[C@@H]2[C@H](C(=O)O)S1)[C@H]1CCCSC1

1: O1-C2-N3-C4 -3°; C2-N3-C4-N5 -105°; C11-C12-C13-O14 -74°; C12-C13-O15-H37 180°; O1-C2-C17-C18 -68°; hydrogen bond N5-H···O14 2.22 Å | 0.00
2: O1-C2-N3-C4 168°; C2-N3-C4-N5 -78°; C11-C12-C13-O14 -75°; C12-C13-O15-H37 179°; O1-C2-C17-C18 -28° | 1.10
3: O1-C2-N3-C4 -1°; C2-N3-C4-N5 -105°; C11-C12-C13-O14 100°; C12-C13-O15-H37 179°; O1-C2-C17-C18 -41° | 1.24
4: O1-C2-N3-C4 -8°; C2-N3-C4-N5 -76°; C11-C12-C13-O14 43°; C12-C13-O15-H37 -179°; O1-C2-C17-C18 -45° | 1.34
5: O1-C2-N3-C4 -7°; C2-N3-C4-N5 -72°; C11-C12-C13-O14 -120°; C12-C13-O15-H37 -180°; O1-C2-C17-C18 74° | 1.95

C=CC(C=C)S/C=C/c1ccc(C#N)cc1

1: C1-C2-C3-C4 -128°; C2-C3-C4-C5 127°; C2-C3-S6-C7 -59°; C3-S6-C7-C8 -155°; C7-C8-C9-C10 -174° | 0.00
2: C1-C2-C3-C4 1°; C2-C3-C4-C5 -116°; C2-C3-S6-C7 -60°; C3-S6-C7-C8 -154°; C7-C8-C9-C10 -168° | 0.20
3: C1-C2-C3-C4 -124°; C2-C3-C4-C5 7°; C2-C3-S6-C7 -67°; C3-S6-C7-C8 157°; C7-C8-C9-C10 -13° | 0.42
4: C1-C2-C3-C4 130°; C2-C3-C4-C5 -16°; C2-C3-S6-C7 71°; C3-S6-C7-C8 163°; C7-C8-C9-C10 163° | 0.61

C=CC(C=C)S/C=C\c1ccc(C#N)cc1

1: C1-C2-C3-C4 123°; C2-C3-C4-C5 -7°; C2-C3-S6-C7 66°; C3-S6-C7-C8 166°; C7-C8-C9-C10 -161° | 0.00
2: C1-C2-C3-C4 127°; C2-C3-C4-C5 -15°; C2-C3-S6-C7 71°; C3-S6-C7-C8 -179°; C7-C8-C9-C10 13° | 0.45
3: C1-C2-C3-C4 116°; C2-C3-C4-C5 -3°; C2-C3-S6-C7 -71°; C3-S6-C7-C8 173°; C7-C8-C9-C10 -179° | 0.49
4: C1-C2-C3-C4 -20°; C2-C3-C4-C5 117°; C2-C3-S6-C7 162°; C3-S6-C7-C8 167°; C7-C8-C9-C10 -161° | 0.94

C[Si](C)(C)c1ccccc1/C=C/n1cnnc1Cl

1: C1-Si2-C5-C6 -123°; C9-C10-C11-C12 33°; C11-C12-N13-C14 25° | 0.00
2: C1-Si2-C5-C6 -114°; C9-C10-C11-C12 -32°; C11-C12-N13-C14 146° | 1.15

C[Si](C)(C)c1ccccc1/C=C\n1cnnc1Cl

1: C1-Si2-C5-C6 122°; C9-C10-C11-C12 99°; C11-C12-N13-C14 -18° | 0.00
2: C1-Si2-C5-C6 -125°; C9-C10-C11-C12 -86°; C11-C12-N13-C14 -2° | 0.34
3: C1-Si2-C5-C6 9°; C9-C10-C11-C12 83°; C11-C12-N13-C14 4° | 0.38
4: C1-Si2-C5-C6 124°; C9-C10-C11-C12 79°; C11-C12-N13-C14 10° | 0.40
5: C1-Si2-C5-C6 -45°; C9-C10-C11-C12 -111°; C11-C12-N13-C14 32° | 0.91